Proton affinities (calculated, isolated molecules, 298.15 K, ±2 kJ/mol):

CC(=O)c1nc2ccc(N)cc2[nH]1

ion formed,atom,proton affinity (kJ/mol)
CC(=O)c1[nH]c2cc(N)ccc2[nH+]1,N,948.1
CC(=O)c1nc2ccc([NH3+])cc2[nH]1,N,878.4

CC(=O)c1nc2ccc([N+](=O)[O-])cc2[nH]1

ion formed,atom,proton affinity (kJ/mol)
CC(=O)c1[nH]c2cc([N+](=O)[O-])ccc2[nH+]1,N,887.1

CC(=O)c1nc2ccccc2[nH]1

ion formed,atom,proton affinity (kJ/mol)
CC(=O)c1[nH]c2ccccc2[nH+]1,N,928.2

CC(C)(C)c1ccc2nc(Br)[nH]c2c1

ion formed,atom,proton affinity (kJ/mol)
CC(C)(C)c1ccc2[nH+]c(Br)[nH]c2c1,N,948.0

CC(C)(C)c1ccc2nc(C(N)=O)[nH]c2c1

ion formed,atom,proton affinity (kJ/mol)
CC(C)(C)c1ccc2[nH+]c(C(N)=O)[nH]c2c1,N,928.4
CC(C)(C)c1ccc2nc(C(N)=[OH+])[nH]c2c1,O,879.2

CC(C)(C)c1ccc2nc(N)[nH]c2c1

ion formed,atom,proton affinity (kJ/mol)
CC(C)(C)c1ccc2[nH+]c(N)[nH]c2c1,N,983.0
CC(C)(C)c1ccc2nc([NH3+])[nH]c2c1,N,843.8